**Computed geometry (gas phase, Å, at the energy minimum)**

N#Cc1ccc([C@@H]2CC[C@H]2c2ccccc2)cc1, C17H15N

33
C17H15N
H 3.6700 -3.5689 1.5753
H -1.4027 -0.7765 0.8451
C -0.5630 1.3685 -0.6104
C 0.1283 5.2881 0.8220
C -1.8871 -1.8649 -0.9641
C 0.3782 -1.8592 0.4164
C -1.2405 3.6853 -0.4260
C 0.5754 1.6596 0.1496
H -0.0121 -0.3024 -1.8110
C 0.8062 2.9401 0.6234
C -1.4626 2.3949 -0.8906
H 1.2819 0.8706 0.3731
C -0.1057 3.9596 0.3354
N 0.3191 6.3608 1.2155
H 2.9849 -3.6687 -0.8018
C 1.9546 -2.4225 2.1711
H -1.3810 -2.5385 -1.6543
C -2.1606 -0.4935 -1.6174
H 1.6846 3.1597 1.2126
H -2.3450 2.1895 -1.4805
H -2.7180 -2.3882 -0.4979
H 2.2452 -2.3741 3.2111
C -0.7875 -0.0309 -1.0897
C 1.1924 -2.5355 -0.4953
H 0.1557 -1.2906 2.4702
H -1.9398 4.4782 -0.6484
C 2.3688 -3.1481 -0.0821
H -2.3340 -0.4566 -2.6901
C -0.8732 -1.1683 -0.0262
C 0.7759 -1.8128 1.7525
H -2.9708 0.0229 -1.1028
C 2.7547 -3.0927 1.2539
H 0.9073 -2.5848 -1.5386

Rotational constants (GHz): 0.750, 0.231, 0.188

N#Cc1ccc([C@@H]2CC[C@@H]2c2ccco2)cc1, C15H13NO

30
C15H13NO
C 1.3893 -2.1939 -0.0484
C 0.5649 -1.0633 -1.7034
H -0.1865 3.3244 -1.5530
C -0.7659 -0.7747 0.5740
H -0.0724 -1.1919 -2.5771
H -2.6838 -1.5777 0.0473
C -0.8159 1.0394 2.1777
H -0.2995 1.7775 2.7738
C -0.0261 -1.6666 -0.3714
C 0.4930 2.4951 -1.4899
N -3.5355 2.5784 3.7612
C 0.9621 0.3565 -1.5845
H -0.6668 -2.5044 -0.6493
C -0.1067 0.1766 1.3563
C 1.7447 -2.0472 -1.5425
H 2.4973 3.2095 -1.0583
H -3.9593 -0.0528 1.5122
C -2.8819 0.0090 1.4646
O -0.0487 1.2654 -1.6983
C -2.2081 0.9588 2.2329
H 1.5556 -2.9666 -2.0923
C -2.9437 1.8531 3.0788
H 3.0913 0.5357 -1.1716
H 0.9695 0.2612 1.3140
C -2.1587 -0.8452 0.6461
H 1.4549 -3.1815 0.4014
C 2.1298 0.9970 -1.3120
C 1.8214 2.3956 -1.2497
H 1.9510 -1.4882 0.5603
H 2.7351 -1.6792 -1.7989

Rotational constants (GHz): 0.831, 0.338, 0.274

N#Cc1ccc([C@@H]2CC[C@H]2c2ccco2)cc1, C15H13NO

30
C15H13NO
C -1.6748 1.8806 3.2847
C -2.7084 1.1737 2.7710
C -0.7577 -0.1371 -0.8718
C -0.8581 1.3014 -0.2795
C -1.8091 1.6389 -1.4536
H 0.1844 2.5986 2.2253
C -1.3057 1.4777 1.1142
C 1.1958 -1.4082 -1.8370
H -1.7300 2.6315 -1.8887
H -1.8619 -0.1496 -2.8499
H 0.7706 -1.2885 -2.8239
C -0.7573 2.0788 2.2021
C 2.9483 -2.2523 -0.4200
C 0.5345 -0.8767 -0.7311
C 2.3938 -2.0953 -1.6894
H -3.6233 0.7949 3.1868
O -2.5042 0.9162 1.4498
C 2.2964 -1.7245 0.6978
H 0.0981 1.8106 -0.4070
H 2.9008 -2.5089 -2.5491
C 4.1881 -2.9551 -0.2602
H -1.5739 -0.7283 -0.4497
H 2.7309 -1.8518 1.6787
H -0.3403 0.7687 -2.8134
H 0.5948 -0.6380 1.4037
C 1.0992 -1.0463 0.5375
H -1.5772 2.2186 4.3006
H -2.8417 1.4424 -1.1712
C -1.2022 0.4496 -2.2273
N 5.1900 -3.5216 -0.1294

Rotational constants (GHz): 0.930, 0.250, 0.208

NC(=O)[C@@H]1CC[C@@H]1C(F)(F)F, C6H8F3NO

19
C6H8F3NO
C 1.1061 -1.1470 0.9456
H 0.0924 2.6709 -0.3443
H 1.0354 0.8691 1.4836
C -1.3950 -0.4087 -0.6468
C 1.3473 0.8982 -0.6775
H -0.4004 1.7654 -1.8042
H -1.3032 1.0625 0.9074
H 1.4297 0.1536 -1.4659
C 0.0283 1.6904 -0.8110
C -0.6541 0.6710 0.1264
H -1.9703 -1.3041 1.1087
N -2.1507 -1.2413 0.1236
F 0.3570 -1.5881 1.9769
F 0.9039 -1.9888 -0.0703
H 2.2776 1.4501 -0.5853
C 0.7748 0.2755 0.6087
H -2.5114 -2.0618 -0.3309
F 2.3869 -1.2698 1.3126
O -1.3546 -0.4970 -1.8572

Rotational constants (GHz): 1.590, 1.012, 0.786

NC(=O)[C@@H]1CC[C@H]1C(F)(F)F, C6H8F3NO

19
C6H8F3NO
H -0.7754 1.0435 -0.5241
C -0.0802 0.0482 1.8754
H 1.7857 0.9190 1.1274
N 0.7120 0.8695 -2.5666
F -2.5257 -0.6228 0.3416
C 0.7159 1.1107 1.0869
H 0.4086 -0.4358 2.7151
H 1.2911 0.6905 -3.3670
H 0.6320 -1.4719 0.4607
C 1.1083 0.3614 -1.3712
F -1.4698 -1.9348 -1.0001
O 2.1865 -0.1789 -1.2125
F -1.7017 -2.4715 1.0795
C -0.1819 -0.7570 0.5660
C -1.4706 -1.4483 0.2498
C 0.1385 0.5296 -0.2276
H 0.5135 2.1573 1.2942
H -0.2319 1.1709 -2.7115
H -1.0549 0.4206 2.1840

Rotational constants (GHz): 1.668, 0.810, 0.675